**Calculated enthalpies of isomers of C11H10O4 (isolated molecules, 298.15 K, ±1 kJ/mol)**

isomer: enthalpy above the lowest of these (kJ/mol)
O=C[C@H]1C(=O)OC[C@@H]1Oc1ccccc1: 0.0
O=C[C@H]1C(=O)OC[C@H]1Oc1ccccc1: 9.8